# Computed bond dissociation enthalpies of COC1NC1(N)F (isolated molecules, 298.15 K, some bonds left out, machine-learned potential, ±0.019 eV)

bond: radicals formed | bond dissociation enthalpy (eV)
C-O: methoxy radical, C[O] + NC1(F)[CH]N1 | 4.059
C-N: COC1N[C]1F + amino radical, [NH2] | 4.367
C-F: COC1N[C]1N + fluorine atom, [F] | 5.154
C-H: [CH2]OC1NC1(N)F + hydrogen atom, [H] | 4.261
C-H: CO[C]1NC1(N)F + hydrogen atom, [H] | 4.456
N-H: COC1[N]C1(N)F + hydrogen atom, [H] | 4.341
N-H: COC1NC1([NH])F + hydrogen atom, [H] | 4.301